Reaction energies, calculated (isolated molecules, 298.15 K, ±0.03 eV)

reaction	type	reaction enthalpy (eV)	ΔG (eV)	log10 K
COC1CCC(F)CC1 + ClCl (chlorine) = COC1CCC(F)C(Cl)C1 + Cl (hydrogen chloride)	chlorination of a saturated carbon	-1.281	-1.260	21.3
COC1CCC(OC(C)=O)CC1 + ClCl (chlorine) = COC1CCC(OC(C)=O)C(Cl)C1 + Cl (hydrogen chloride)	chlorination of a saturated carbon	-1.309	-1.277	21.6
COC1CCC(OC)CC1 + ClCl (chlorine) = COC1CCC(Cl)(OC)CC1 + Cl (hydrogen chloride)	chlorination of a saturated carbon	-1.577	-1.538	26.0
COC1CCC([N+](=O)[O-])CC1 + 3 [H][H] (hydrogen) = COC1CCC(N)CC1 + 2 O (water)	reduction of the nitro group with hydrogen	-4.447	-4.307	72.8